Computed positions (Å), relaxed positions (Å), forces (eV/Å, ±0.009) and work on the way back, half of force times distance (eV), a distorted molecule. Atoms in the order of the SMILES, hydrogens last

N[C@H]1C=CCC[C@H]1C(F)(F)F

atom x y z x0 y0 z0 Fx Fy Fz work
N1 -1.955 -0.888 0.278 -1.955 -0.888 0.278 -1.455 -0.234 -0.217 0.000
C2 -0.776 -0.750 -0.569 -0.776 -0.750 -0.569 -1.794 0.291 0.936 0.000
C3 -1.004 0.402 -1.507 -1.004 0.402 -1.507 0.176 0.079 0.058 0.000
C4 -0.311 1.542 -1.476 -0.311 1.542 -1.476 -0.018 -0.001 -0.015 0.000
C5 0.780 1.827 -0.488 0.780 1.827 -0.488 -0.083 -0.382 -0.174 0.000
C6 0.748 0.846 0.676 0.748 0.846 0.676 -1.219 1.604 1.789 0.000
C7 0.351 -0.516 0.360 0.585 -0.570 0.136 7.425 -2.112 -7.718 1.790
C8 0.833 -1.601 1.209 0.833 -1.601 1.209 -0.973 -0.333 1.428 0.000
F9 0.138 -1.367 2.332 0.138 -1.367 2.332 -0.169 -0.758 1.917 0.000
F10 2.126 -1.634 1.560 2.126 -1.634 1.560 -0.408 0.333 -0.499 0.000
F11 0.508 -2.837 0.801 0.508 -2.837 0.801 0.139 0.338 -0.220 0.000
H12 -1.887 -1.698 0.879 -1.887 -1.698 0.879 0.012 0.020 -0.025 0.000
H13 -2.074 -0.074 0.866 -2.074 -0.074 0.866 -0.034 0.006 -0.024 0.000
H14 -0.718 -1.664 -1.163 -0.718 -1.664 -1.163 0.396 0.026 0.256 0.000
H15 -1.807 0.273 -2.221 -1.807 0.273 -2.221 0.027 -0.062 0.034 0.000
H16 -0.541 2.315 -2.200 -0.541 2.315 -2.200 0.000 -0.005 0.008 0.000
H17 1.751 1.775 -0.990 1.751 1.775 -0.990 0.010 -0.067 0.003 0.000
H18 0.685 2.850 -0.120 0.685 2.850 -0.120 -0.005 -0.069 0.071 0.000
H19 1.654 0.928 1.275 1.654 0.928 1.275 -0.068 -0.286 -0.046 0.000
H20 -0.094 1.077 1.333 -0.094 1.077 1.333 0.079 1.235 0.472 0.000
H21 1.363 -0.750 -0.612 1.363 -0.750 -0.612 -2.039 0.378 1.967 0.000

Sum of the work: 1.790 eV. Energy above the relaxed shape: 2.166 eV